Calculated positions (Å) and forces (eV/Å, ±0.009), distorted molecules. Atoms in the order of the SMILES, hydrogens last

Cc1ccc(-c2cc(C)on2)cc1

Energy above the relaxed shape: 1.801 eV

24
positions, forces
C 0.167 -1.856 -3.979 1.614 -2.750 -5.449
C 0.073 -1.195 -2.755 -0.854 1.959 4.201
C 1.023 -1.286 -1.715 2.355 -3.165 -4.464
C 0.933 -0.734 -0.524 -3.024 2.618 1.286
C -0.202 0.038 -0.214 -1.652 -0.370 -1.101
C -0.429 0.707 1.063 4.739 -2.127 1.905
C 0.482 0.738 2.212 3.130 -1.421 -2.653
C -0.149 1.467 3.104 5.100 -0.443 5.634
C 0.327 1.872 4.568 -2.539 0.559 -2.076
O -1.302 1.769 2.746 -4.207 0.899 -1.512
N -1.473 1.227 1.479 -5.854 2.442 -1.157
C -1.246 0.092 -1.179 0.430 1.277 1.650
C -1.068 -0.444 -2.424 -1.189 -0.750 -2.040
H -0.173 -2.934 -4.036 -0.119 1.100 0.569
H 1.234 -2.006 -4.386 -1.229 0.575 0.843
H -0.360 -1.342 -4.829 0.297 -0.366 0.948
H 1.957 -1.905 -1.980 -1.392 0.994 0.548
H 1.683 -0.761 0.148 2.423 -0.392 2.052
H 1.522 0.348 2.229 -1.070 0.465 0.195
H -0.404 1.492 5.301 0.446 -0.104 -0.298
H 0.219 2.968 4.600 0.416 -0.332 0.174
H 1.318 1.551 4.772 0.654 -0.229 0.048
H -2.133 0.676 -0.881 0.428 -0.470 -0.460
H -1.889 -0.373 -3.208 1.094 0.030 1.157

C#CC/C(CO)=N\C

Energy above the relaxed shape: 0.159 eV

17
positions, forces
C 1.827 -2.165 -0.791 2.286 -0.935 -0.797
C 0.802 -1.706 -0.437 -1.850 0.476 0.747
C -0.447 -1.179 0.038 -1.074 0.276 -0.425
C -0.309 0.252 0.443 -0.108 2.124 -0.276
C -0.227 0.548 1.916 1.684 -0.232 -0.311
O 0.003 1.888 2.191 -0.123 0.750 -0.311
N -0.272 1.294 -0.319 0.015 -1.316 -0.026
C -0.364 1.092 -1.773 0.477 -0.080 0.140
H 2.753 -2.560 -1.103 0.256 -0.109 -0.109
H -1.216 -1.251 -0.743 0.218 -0.013 0.045
H -0.842 -1.743 0.875 0.156 -0.234 0.241
H 0.624 -0.039 2.324 -0.395 0.060 -0.146
H -1.106 0.203 2.401 -1.027 -0.388 0.486
H -0.040 2.362 1.333 -0.006 -0.460 0.410
H 0.033 1.966 -2.306 -0.184 -0.262 0.306
H -1.396 0.945 -2.052 -0.449 0.172 -0.095
H 0.168 0.200 -2.119 0.122 0.171 0.122

C=C[C@H](OC/C=C/N)c1ccc(C#N)cc1

Energy above the relaxed shape: 0.416 eV

30
positions, forces
C 2.707 -0.445 0.147 1.301 -0.047 0.172
C 1.527 -1.022 0.001 0.091 -1.509 0.272
C 0.228 -0.308 0.188 -0.099 -0.590 -0.914
O -0.563 -0.913 1.180 -0.473 -0.067 -0.571
C -0.087 -0.713 2.487 1.704 -0.943 0.131
C -0.072 0.680 2.919 0.677 1.520 0.739
C 1.066 1.346 3.235 -1.781 -0.714 -0.815
N 1.114 2.683 3.553 5.290 -0.762 0.193
C -0.525 -0.351 -1.138 0.651 0.163 0.985
C 0.024 0.273 -2.248 -1.437 -0.348 -0.876
C -0.682 0.235 -3.463 1.156 0.223 0.800
C -1.873 -0.470 -3.570 -0.314 0.190 -0.046
C -2.572 -0.475 -4.824 -0.213 -0.313 -0.218
N -3.145 -0.543 -5.832 0.170 0.128 0.268
C -2.408 -1.109 -2.453 0.890 0.376 0.667
C -1.707 -1.038 -1.228 -1.251 -0.312 -1.507
H 2.796 0.604 0.401 -0.044 0.052 -0.060
H 3.657 -1.007 0.068 -0.754 0.376 -0.078
H 1.492 -2.121 -0.183 -0.198 0.956 0.020
H 0.457 0.709 0.446 -0.031 0.705 0.162
H 0.953 -1.146 2.571 -0.811 0.417 0.000
H -0.714 -1.312 3.113 -0.500 -0.394 0.291
H -1.008 1.224 3.021 -0.074 -0.183 -0.100
H 2.000 0.846 3.098 0.590 -0.103 0.119
H 0.334 3.092 3.886 -3.059 1.383 1.229
H 1.960 2.910 4.144 -1.633 -0.164 -1.079
H 0.946 0.788 -2.168 0.669 0.403 -0.034
H -0.259 0.757 -4.301 -0.089 0.015 -0.324
H -3.347 -1.613 -2.521 -0.310 -0.266 -0.019
H -2.127 -1.527 -0.384 -0.116 -0.193 0.593

C=CO[C@H](Br)/C=C\Cc1ccccc1

Energy above the relaxed shape: 0.548 eV

27
positions, forces
C -3.063 0.179 0.721 -0.038 -0.020 -0.020
C -3.189 0.226 -0.603 0.049 0.016 0.046
O -2.262 0.647 -1.516 -0.012 -0.010 0.044
C -1.009 0.989 -1.047 -0.163 0.088 -0.250
Br -1.046 2.811 -0.208 0.011 -0.017 -0.009
C -0.066 1.019 -2.192 -1.609 0.349 -3.338
C 1.264 0.938 -2.108 -0.055 0.026 -0.261
C 2.094 0.866 -0.850 -0.009 -0.006 0.046
C 1.609 -0.111 0.193 0.011 0.002 -0.007
C 1.303 0.312 1.484 0.013 0.039 0.000
C 0.827 -0.588 2.433 -0.009 -0.013 0.048
C 0.655 -1.926 2.102 0.012 0.038 -0.009
C 0.971 -2.360 0.817 -0.011 -0.058 0.030
C 1.445 -1.460 -0.127 0.015 0.001 -0.056
H -3.896 -0.199 1.292 0.015 0.008 -0.005
H -2.187 0.509 1.255 0.015 0.000 0.010
H -4.086 -0.081 -1.115 -0.029 -0.008 -0.017
H -0.694 0.356 -0.225 0.033 -0.032 -0.012
H -0.638 1.147 -3.350 1.807 -0.404 3.727
H 1.813 0.988 -3.041 0.007 0.001 0.033
H 2.137 1.865 -0.408 -0.002 0.004 0.007
H 3.117 0.608 -1.129 -0.020 -0.002 -0.008
H 1.419 1.358 1.741 -0.011 -0.016 -0.003
H 0.587 -0.240 3.429 0.001 -0.008 -0.019
H 0.280 -2.625 2.835 -0.003 -0.008 0.004
H 0.845 -3.402 0.554 0.001 0.021 -0.006
H 1.678 -1.801 -1.129 -0.017 0.011 0.024